Geometry and vibrations (computed, isolated molecules, Å, at the energy minimum):

**O/N=C(\CCCl)Oc1ccccc1, C9H10ClNO2**

Frequencies (harmonic, cm-1): 23, 31, 34, 83, 97, 192, 237, 276, 307, 328, 333, 403, 418, 440, 495, 571, 621, 632, 653, 694, 702, 753, 816, 843, 849, 925, 933, 982, 988, 1002, 1018, 1026, 1043, 1060, 1092, 1172, 1173, 1183, 1237, 1245, 1300, 1320, 1339, 1346, 1387, 1420, 1473, 1490, 1491, 1529, 1645, 1647, 1731, 3049, 3107, 3151, 3174, 3186, 3194, 3203, 3209, 3214, 3856
Zero-point energy: 4.859 eV
Entropy at 298.15 K (vibrations below 60 cm^-1 counted as 60): 466.8 J/(mol K)
Rotational constants (GHz): 1.202, 0.415, 0.372

23
O/N=C(\CCCl)Oc1ccccc1 C9H10ClNO2
O -1.9182 -2.2115 -1.1509
N -1.2516 -1.2341 -0.3850
C -0.8118 -0.2952 -1.1230
C -0.9286 -0.1481 -2.6034
C 0.4095 0.1561 -3.2495
Cl 1.5809 -1.1561 -2.9347
O -0.1520 0.7449 -0.5520
C 0.1956 0.6213 0.7919
C -0.5332 1.3227 1.7355
C -0.1422 1.2593 3.0692
C 0.9612 0.4996 3.4394
C 1.6820 -0.1962 2.4728
C 1.3028 -0.1373 1.1380
H -2.1432 -2.8583 -0.4800
H -1.6047 0.6838 -2.8165
H -1.3597 -1.0550 -3.0150
H 0.3079 0.2340 -4.3269
H 0.8477 1.0649 -2.8523
H -1.3884 1.9042 1.4238
H -0.7020 1.8032 3.8163
H 1.2609 0.4511 4.4761
H 2.5429 -0.7838 2.7575
H 1.8441 -0.6697 0.3688

**O/N=C(\CCF)c1cccs1, C7H8FNOS**

Frequencies (harmonic, cm-1): 37, 48, 102, 122, 155, 202, 294, 313, 341, 412, 416, 469, 502, 576, 636, 663, 718, 744, 765, 826, 845, 872, 918, 946, 1028, 1065, 1078, 1081, 1093, 1108, 1238, 1262, 1292, 1320, 1340, 1376, 1414, 1430, 1484, 1502, 1527, 1573, 1665, 3064, 3088, 3121, 3148, 3215, 3229, 3252, 3842
Zero-point energy: 3.890 eV
Entropy at 298.15 K (vibrations below 60 cm^-1 counted as 60): 431.6 J/(mol K)
Rotational constants (GHz): 1.595, 0.595, 0.450

19
O/N=C(\CCF)c1cccs1 C7H8FNOS
O 2.9721 -0.7491 0.1156
N 1.6835 -1.2473 -0.1009
C 0.8238 -0.2997 -0.2253
C 1.1694 1.1588 -0.1310
C 1.1938 1.5968 1.3207
F 1.4920 2.9496 1.3830
C -0.5615 -0.7114 -0.4254
C -1.6747 0.0908 -0.4867
C -2.8741 -0.6458 -0.6698
C -2.6453 -1.9898 -0.7459
S -0.9849 -2.3735 -0.5919
H 3.4937 -1.5533 0.1610
H 0.4402 1.7536 -0.6761
H 2.1508 1.3246 -0.5689
H 0.2237 1.4494 1.7949
H 1.9582 1.0565 1.8753
H -1.6400 1.1658 -0.3982
H -3.8533 -0.1997 -0.7428
H -3.3674 -2.7761 -0.8877

**O/N=C(/CCc1ccccc1)C1CC1, C12H15NO**

Frequencies (harmonic, cm-1): 36, 52, 57, 71, 127, 158, 226, 249, 274, 299, 351, 389, 411, 414, 460, 502, 569, 595, 629, 653, 712, 719, 766, 777, 791, 841, 861, 896, 918, 925, 950, 955, 988, 989, 1005, 1019, 1025, 1050, 1055, 1077, 1084, 1104, 1144, 1171, 1185, 1199, 1204, 1223, 1231, 1238, 1288, 1332, 1354, 1362, 1367, 1400, 1419, 1475, 1488, 1491, 1497, 1516, 1533, 1631, 1653, 1696, 3050, 3058, 3100, 3112, 3150, 3154, 3165, 3176, 3185, 3195, 3206, 3226, 3236, 3249, 3852
Zero-point energy: 6.710 eV
Entropy at 298.15 K (vibrations below 60 cm^-1 counted as 60): 475.6 J/(mol K)
Rotational constants (GHz): 1.056, 0.491, 0.465

29
O/N=C(/CCc1ccccc1)C1CC1 C12H15NO
O 0.5747 -3.2627 1.3607
N -0.4203 -2.6977 0.5347
C -0.6981 -1.4903 0.8597
C -1.7453 -0.8416 -0.0165
C -1.2780 -0.6693 -1.4706
C -0.1205 0.2838 -1.5808
C 1.1924 -0.1637 -1.4291
C 2.2542 0.7340 -1.4429
C 2.0186 2.0943 -1.6132
C 0.7151 2.5502 -1.7782
C -0.3441 1.6491 -1.7611
C -0.0643 -0.7691 1.9790
C 0.1817 0.7196 1.8921
C -0.8717 0.2021 2.8140
H 0.6541 -4.1437 0.9908
H -2.6413 -1.4622 -0.0009
H -2.0196 0.1323 0.3892
H -1.0006 -1.6481 -1.8599
H -2.1150 -0.2984 -2.0641
H 1.3780 -1.2204 -1.2875
H 3.2652 0.3717 -1.3195
H 2.8435 2.7925 -1.6247
H 0.5237 3.6047 -1.9209
H -1.3580 2.0084 -1.8880
H 0.6770 -1.3411 2.5109
H -0.1279 1.2286 0.9918
H 1.1073 1.0756 2.3170
H -0.6760 0.2010 3.8748
H -1.9048 0.3602 2.5432

**O/N=C(/CCc1ccccc1)c1ccc(F)cc1, C15H14FNO**

Frequencies (harmonic, cm-1): 14, 28, 45, 55, 72, 122, 152, 178, 234, 272, 304, 354, 375, 391, 411, 417, 420, 430, 460, 497, 517, 568, 601, 628, 641, 660, 674, 710, 746, 758, 778, 830, 840, 854, 858, 905, 942, 954, 960, 970, 982, 987, 1004, 1019, 1034, 1042, 1051, 1089, 1109, 1117, 1171, 1179, 1184, 1200, 1230, 1236, 1268, 1301, 1322, 1325, 1331, 1348, 1368, 1380, 1399, 1442, 1479, 1486, 1496, 1534, 1552, 1633, 1637, 1655, 1656, 1694, 3038, 3047, 3088, 3109, 3168, 3171, 3184, 3190, 3194, 3206, 3210, 3219, 3225, 3842
Zero-point energy: 6.971 eV
Entropy at 298.15 K (vibrations below 60 cm^-1 counted as 60): 524.7 J/(mol K)
Rotational constants (GHz): 0.680, 0.267, 0.242

32
O/N=C(/CCc1ccccc1)c1ccc(F)cc1 C15H14FNO
O 0.7858 2.1342 2.1186
N 1.4965 1.0070 1.6775
C 0.7365 0.0008 1.4471
C 1.4431 -1.2428 0.9863
C 0.9601 -1.7169 -0.3921
C 1.1113 -0.6574 -1.4502
C 2.3781 -0.2406 -1.8622
C 2.5232 0.7642 -2.8097
C 1.3990 1.3720 -3.3613
C 0.1331 0.9640 -2.9606
C -0.0068 -0.0444 -2.0113
C -0.7399 -0.0172 1.5732
C -1.3643 -1.0715 2.2409
C -2.7489 -1.1360 2.3418
C -3.4965 -0.1395 1.7440
F -4.8350 -0.1965 1.8263
C -2.9142 0.9138 1.0612
C -1.5298 0.9733 0.9848
H 1.4951 2.7616 2.2729
H 1.2857 -2.0444 1.7118
H 2.5100 -1.0255 0.9633
H 1.5307 -2.6051 -0.6685
H -0.0871 -2.0153 -0.3279
H 3.2579 -0.7062 -1.4359
H 3.5120 1.0737 -3.1182
H 1.5110 2.1553 -4.0975
H -0.7460 1.4283 -3.3854
H -0.9951 -0.3571 -1.6992
H -0.7672 -1.8474 2.6997
H -3.2441 -1.9388 2.8669
H -3.5389 1.6673 0.6052
H -1.0554 1.7872 0.4585

**O/N=C(\CCl)CCCl, C4H7Cl2NO**

Frequencies (harmonic, cm-1): 51, 52, 89, 182, 239, 269, 295, 364, 415, 474, 546, 595, 691, 750, 820, 893, 949, 970, 984, 1065, 1169, 1185, 1243, 1282, 1309, 1340, 1361, 1425, 1469, 1484, 1505, 1705, 3047, 3097, 3098, 3124, 3160, 3198, 3848
Zero-point energy: 3.084 eV
Entropy at 298.15 K (vibrations below 60 cm^-1 counted as 60): 402.7 J/(mol K)
Rotational constants (GHz): 1.516, 0.993, 0.706

15
O/N=C(\CCl)CCCl C4H7Cl2NO
O 2.4239 1.0318 0.8943
N 1.0341 1.0881 1.0605
C 0.4032 0.4607 0.1424
C 1.0716 -0.2892 -0.9676
Cl 0.3883 0.1823 -2.5539
C -1.0925 0.4807 0.2392
C -1.7234 -0.8909 0.0917
Cl -1.1051 -2.0308 1.3219
H 2.7353 1.5429 1.6440
H 2.1330 -0.0855 -0.9973
H 0.9021 -1.3576 -0.8566
H -1.3654 0.9263 1.1930
H -1.4946 1.1073 -0.5608
H -2.7984 -0.8354 0.2281
H -1.5119 -1.3306 -0.8788

**O/N=C(/CCl)CCc1ccccc1, C10H12ClNO**

Frequencies (harmonic, cm-1): 32, 40, 50, 83, 121, 160, 188, 308, 318, 345, 354, 386, 412, 432, 500, 554, 579, 629, 688, 712, 741, 766, 779, 798, 862, 890, 926, 957, 985, 989, 999, 1006, 1019, 1029, 1050, 1102, 1165, 1174, 1186, 1199, 1226, 1234, 1277, 1305, 1331, 1350, 1368, 1380, 1414, 1481, 1487, 1489, 1502, 1533, 1632, 1653, 1706, 3054, 3063, 3094, 3109, 3121, 3167, 3172, 3173, 3186, 3196, 3208, 3842
Zero-point energy: 5.534 eV
Entropy at 298.15 K (vibrations below 60 cm^-1 counted as 60): 468.0 J/(mol K)
Rotational constants (GHz): 0.895, 0.507, 0.404

25
O/N=C(/CCl)CCc1ccccc1 C10H12ClNO
O -1.6461 3.0115 0.0827
N -0.9837 2.4293 -1.0093
C -1.1427 1.1601 -1.0268
C -0.4330 0.4651 -2.1406
Cl -1.6164 -0.3149 -3.2403
C -1.9272 0.3728 -0.0206
C -1.1360 0.1693 1.2842
C 0.1919 -0.4894 1.0296
C 0.2703 -1.8622 0.7901
C 1.4822 -2.4605 0.4657
C 2.6379 -1.6902 0.3754
C 2.5729 -0.3230 0.6177
C 1.3570 0.2711 0.9429
H -1.4743 3.9456 -0.0548
H 0.2055 -0.3301 -1.7638
H 0.1413 1.1746 -2.7254
H -2.1745 -0.5949 -0.4568
H -2.8569 0.8967 0.1966
H -1.7365 -0.4435 1.9578
H -0.9851 1.1372 1.7595
H -0.6269 -2.4657 0.8539
H 1.5257 -3.5250 0.2834
H 3.5811 -2.1534 0.1229
H 3.4665 0.2818 0.5533
H 1.3070 1.3376 1.1227